Calculated geometry and vibrations of COc1ccc(CC(=O)N(C)COC(C)=O)cc1, C13H17NO4 (gas phase, Å, at the energy minimum)

Harmonic vibrations (cm^-1): 31, 36, 51, 56, 77, 84, 94, 104, 110, 139, 154, 180, 210, 228, 260, 296, 344, 345, 382, 412, 424, 447, 466, 497, 521, 541, 600, 606, 637, 647, 711, 724, 784, 800, 826, 844, 868, 943, 948, 958, 969, 986, 1006, 1031, 1046, 1067, 1072, 1081, 1124, 1139, 1155, 1183, 1199, 1212, 1217, 1226, 1265, 1283, 1294, 1311, 1339, 1342, 1359, 1399, 1429, 1434, 1455, 1468, 1479, 1479, 1486, 1489, 1495, 1506, 1517, 1519, 1529, 1554, 1629, 1664, 1733, 1792, 3021, 3048, 3062, 3066, 3088, 3090, 3118, 3123, 3138, 3158, 3168, 3173, 3178, 3179, 3180, 3206, 3222
Zero-point energy: 180.9 kcal/mol
Entropy at 298.15 K (vibrations below 60 cm^-1 counted as 60): 584.5 J/(mol K)
Rotational constants (GHz): 0.661, 0.313, 0.251

35
COc1ccc(CC(=O)N(C)COC(C)=O)cc1 C13H17NO4
C 3.858 0.244 2.435
O 3.597 -0.303 1.157
C 2.546 0.219 0.470
C 1.707 1.216 0.953
C 0.644 1.658 0.162
C 0.404 1.126 -1.095
C -0.756 1.596 -1.940
C -1.608 0.438 -2.432
O -1.497 0.022 -3.571
N -2.518 -0.120 -1.563
C -3.232 -1.300 -2.029
C -2.454 0.075 -0.160
O -1.583 -0.932 0.402
C -1.190 -0.696 1.668
C -0.217 -1.736 2.129
O -1.583 0.243 2.315
C 1.263 0.126 -1.568
C 2.320 -0.323 -0.799
H 4.728 -0.282 2.813
H 3.015 0.088 3.111
H 4.076 1.311 2.369
H 1.852 1.648 1.931
H -0.010 2.425 0.556
H -0.395 2.081 -2.845
H -1.353 2.320 -1.387
H -4.103 -1.448 -1.394
H -2.602 -2.188 -1.987
H -3.545 -1.145 -3.056
H -3.441 -0.046 0.281
H -2.066 1.053 0.096
H 0.050 -1.548 3.162
H -0.658 -2.726 2.027
H 0.670 -1.698 1.497
H 1.091 -0.303 -2.547
H 2.986 -1.094 -1.158